## Computed geometry and vibrations of CC(C)(C)c1cccc(/C=C/CN)c1, C13H19N (isolated molecules, Å, at the energy minimum)

33
C13H19N
C 1.2740 -3.5222 -1.3372
C 1.1968 -2.4324 -0.2711
C 0.6872 -3.0666 1.0280
C 2.6084 -1.8795 -0.0453
C 0.2660 -1.2946 -0.6780
C -0.4212 -1.2754 -1.8883
C -1.2624 -0.2095 -2.2122
C -1.4322 0.8500 -1.3399
C -0.7537 0.8611 -0.1148
C -0.8821 1.9523 0.8590
C -1.5765 3.0849 0.7051
C -1.6577 4.1496 1.7499
N -1.2169 5.4273 1.1875
C 0.0802 -0.2132 0.1906
H 1.9550 -4.3054 -1.0030
H 1.6513 -3.1328 -2.2829
H 0.3004 -3.9793 -1.5149
H -0.3166 -3.4690 0.8917
H 1.3468 -3.8813 1.3307
H 0.6524 -2.3417 1.8404
H 2.6207 -1.1217 0.7371
H 3.2820 -2.6842 0.2535
H 2.9958 -1.4279 -0.9587
H -0.3150 -2.0872 -2.5920
H -1.7888 -0.2160 -3.1567
H -2.0917 1.6636 -1.6061
H -0.3493 1.8031 1.7940
H -2.1066 3.2940 -0.2168
H -2.6977 4.2754 2.0585
H -1.0925 3.8314 2.6331
H -0.2346 5.3768 0.9508
H -1.3211 6.1684 1.8670
H 0.5996 -0.1977 1.1412

Harmonic vibrations (cm^-1): 17, 42, 82, 89, 113, 134, 204, 231, 261, 270, 280, 298, 317, 324, 336, 360, 384, 388, 446, 478, 512, 534, 621, 634, 712, 718, 798, 823, 838, 860, 907, 916, 923, 946, 952, 956, 962, 989, 997, 1015, 1047, 1054, 1054, 1115, 1144, 1149, 1172, 1198, 1231, 1246, 1247, 1274, 1315, 1320, 1323, 1353, 1359, 1399, 1400, 1420, 1429, 1458, 1487, 1490, 1495, 1510, 1511, 1512, 1525, 1532, 1631, 1648, 1656, 1709, 2991, 3028, 3028, 3033, 3054, 3103, 3104, 3110, 3110, 3115, 3117, 3131, 3164, 3165, 3182, 3200, 3213, 3503, 3592
Zero-point energy: 183.0 kcal/mol
Entropy at 298.15 K (vibrations below 60 cm^-1 counted as 60): 504.6 J/(mol K)
Rotational constants (GHz): 1.502, 0.287, 0.259